Computed enthalpies of isomers (isolated molecules, 298.15 K)

C14H11F3O (±0.03 eV):

isomer: relative enthalpy (eV)
- Cc1ccc(-c2ccc(OC(F)(F)F)cc2)cc1: 0.000
- OCc1ccc(-c2ccc(C(F)(F)F)cc2)cc1: 0.124

C10H13Cl (±0.009 eV):

- CC#C[C@@H]1CCC=C[C@H]1CCl: 0.000
- CC#C[C@@H]1CCC=C[C@@H]1CCl: 0.013

C8H15NO (±0.009 eV):

- C=C[C@@H](N)O/C=C/C(C)C: 0.000
- C=C[C@@H](N)O/C=C\C(C)C: 0.033

C7H11FO (±0.018 eV):

- C=C(C)[C@@H](O)/C=C/CF: 0.000
- C=CO[C@@H](F)/C=C/CC: 0.024
- O[C@@H](/C=C/F)C1CCC1: 0.266
- C=CO[C@@H](/C=C/C)CF: 0.293
- O[C@@H](/C=C/CF)C1CC1: 0.358
- FCO/C=C/C1CCC1: 0.393

C11H16N4O3 (±0.03 eV):

- OCC[C@@H](O[C@@H]1N[C@@H]2CC[C@@H]2O1)c1ncncn1: 0.000
- CC(=O)[C@@H]1C[C@]1(CN(C)C)NC(=O)c1ncno1: 0.526
- C[C@@H](CN(C)C(=O)c1nnon1)C1(C=O)CCC1: 2.079

C7H11ClO (±0.018 eV):

- O=C[C@@H]1CCCC[C@H]1Cl: 0.000
- COC[C@@H]1CCC=C1Cl: 1.081
- O/C(=C\C1CC1)CCCl: 1.338
- OC[C@@H]1C[C@H]1/C=C\CCl: 1.678
- ClCCO/C=C/C1CC1: 1.991

C11H14F5N3S2 (±0.013 eV):

- FC(F)[C@@H]1CSC[C@](CCCc2nnns2)(C(F)(F)F)C1: 0.000
- FC(F)[C@@H]1CSC[C@@](CCCc2nnns2)(C(F)(F)F)C1: 0.088

C9H17NO (±0.02 eV):

- CC(=O)C(C)(C)N1CCCC1: 0.000
- CN1CC[C@@H]2CCOC[C@H]2C1: 0.113
- C1CN[C@@H]2CCCOC[C@H]2C1: 0.176